Conformers (computed, isolated molecules, atoms numbered as in the SMILES, hydrogens last, machine-learned potential, ±0.4 kJ/mol)

CS(=O)(=O)[C@@H]1CCC[C@H]2CCN[C@@]21NCCOc1ccccn1

conformer  shape                                                                                                                                                                                                                       energy above the lowest (kJ/mol)
1          C1-S2-C5-C6 -166°; N12-C13-N14-C15 -60°; C13-N14-C15-C16 105°; N14-C15-C16-O17 -169°; C15-C16-O17-C18 79°; S2 on C5 axial; C10 on C9 equatorial; N12 on C13 equatorial; N14 on C13 axial; hydrogen bond N12-H···N23 2.19 Å  0.0
2          C1-S2-C5-C6 -167°; N12-C13-N14-C15 -58°; C13-N14-C15-C16 -118°; N14-C15-C16-O17 169°; C15-C16-O17-C18 -84°; S2 on C5 axial; C10 on C9 equatorial; N12 on C13 equatorial; N14 on C13 axial                                   4.1
3          C1-S2-C5-C6 -166°; N12-C13-N14-C15 -76°; C13-N14-C15-C16 164°; N14-C15-C16-O17 176°; C15-C16-O17-C18 -177°; S2 on C5 axial; C10 on C9 equatorial; N12 on C13 equatorial; N14 on C13 axial                                   13.3
4          C1-S2-C5-C6 -164°; N12-C13-N14-C15 -66°; C13-N14-C15-C16 156°; N14-C15-C16-O17 171°; C15-C16-O17-C18 78°; hydrogen bond N12-H···O4 2.12 Å                                                                                   20.0
5          C1-S2-C5-C6 86°; N12-C13-N14-C15 -59°; C13-N14-C15-C16 -178°; N14-C15-C16-O17 180°; C15-C16-O17-C18 -176°; S2 on C5 axial; C10 on C9 equatorial; N12 on C13 equatorial; N14 on C13 axial                                    23.4

CS(=O)(=O)[C@@H]1CCC[C@H]2CCN[C@]21NCCOc1ccccn1

conformer  shape                                                                                                                                                                                                                     energy above the lowest (kJ/mol)
1          C1-S2-C5-C6 40°; N12-C13-N14-C15 -69°; C13-N14-C15-C16 164°; N14-C15-C16-O17 62°; C15-C16-O17-C18 179°; S2 on C5 equatorial; C10 on C9 axial; N12 on C13 equatorial; N14 on C13 axial; hydrogen bond N12-H···O3 2.18 Å    0.0
2          C1-S2-C5-C6 40°; N12-C13-N14-C15 -69°; C13-N14-C15-C16 166°; N14-C15-C16-O17 177°; C15-C16-O17-C18 180°; S2 on C5 equatorial; C10 on C9 axial; N12 on C13 equatorial; N14 on C13 axial; hydrogen bond N12-H···O3 2.18 Å   1.8
3          C1-S2-C5-C6 -176°; N12-C13-N14-C15 -37°; C13-N14-C15-C16 88°; N14-C15-C16-O17 55°; C15-C16-O17-C18 -143°; S2 on C5 equatorial; C10 on C9 axial; N12 on C13 equatorial; N14 on C13 axial; hydrogen bond N14-H···O4 2.08 Å  8.5
4          C1-S2-C5-C6 41°; N12-C13-N14-C15 -68°; C13-N14-C15-C16 170°; N14-C15-C16-O17 -53°; C15-C16-O17-C18 -74°; hydrogen bond N14-H···O4 2.20 Å                                                                                  10.7
5          C1-S2-C5-C6 176°; N12-C13-N14-C15 -35°; C13-N14-C15-C16 83°; N14-C15-C16-O17 44°; C15-C16-O17-C18 75°; S2 on C5 equatorial; C10 on C9 axial; N12 on C13 equatorial; N14 on C13 axial; hydrogen bond N14-H···O4 2.11 Å     11.1